Reaction enthalpies from bond strengths, computed (isolated molecules, 298.15 K, bond dissociation enthalpies in kcal/mol, ±0.5 kcal/mol)

CC(=O)CCS(C)=O + OO -> CC(=O)CC(O)S(C)=O + O: ΔH -67.0 kcal/mol
  broken: C-H in CC(=O)CCS(C)=O 98.0, O-O in OO 50.1
  formed: C-O in CC(=O)CC(O)S(C)=O 96.5, H-O in O 118.6

CS(=O)CC(F)(F)F + ClCl -> Cl + CS(=O)C(Cl)C(F)(F)F: ΔH -22.5 kcal/mol
  broken: H-C in CS(=O)CC(F)(F)F 101.1, Cl-Cl in ClCl 57.8
  formed: H-Cl in Cl 103.0, C-Cl in CS(=O)C(Cl)C(F)(F)F 78.4

CS(=O)CC(F)F + S -> FC(F)S + CS(C)=O: ΔH 6.8 kcal/mol
  broken: C-C in CS(=O)CC(F)F 93.0, S-H in S 90.9
  formed: C-S in FC(F)S 75.6, C-H in CS(C)=O 101.5